Calculated reaction enthalpies from bond strengths (isolated molecules, 298.15 K, bond dissociation enthalpies in kJ/mol, ±3 kJ/mol)

CC(=O)Nc1cscc1OC(C)=O + OO (hydrogen peroxide) → CC(=O)Oc1cscc1O + CC(=O)NO; broken C-N in CC(=O)Nc1cscc1OC(C)=O 477.1, O-O in OO (hydrogen peroxide) 209.5; formed C-O in CC(=O)Oc1cscc1O 471.3, N-O in CC(=O)NO 294.1; ΔH 686.6 - 765.4 = -78.8 kJ/mol